## Bonds broken and formed, calculated (gas phase, 298.15 K, bond dissociation enthalpies in kcal/mol, ±0.5 kcal/mol)

COCOC(C)=N + C -> CCOC + CC(=N)O: ΔH -2.9 kcal/mol
  broken: C-O in COCOC(C)=N 80.4, C-H in C 104.7
  formed: C-C in CCOC 87.2, O-H in CC(=N)O 100.8

COc1ccc(CC(=N)OCCN)cc1 + [H][H] -> NCCO + COc1ccc(CC=N)cc1: ΔH 0.0 kcal/mol
  broken: O-C in COc1ccc(CC(=N)OCCN)cc1 99.1, H-H in [H][H] 104.1
  formed: O-H in NCCO 106.6, C-H in COc1ccc(CC=N)cc1 96.6